Calculated reaction thermochemistry (gas phase, 298.15 K, from a machine-learned potential, ±0.6 kcal/mol)

reaction: type | heat of reaction (kcal/mol) | Gibbs energy of reaction (kcal/mol) | log10 K
CC(=O)OCOCCO + chlorine (ClCl) -> CC(=O)OC(Cl)OCCO + hydrogen chloride (Cl): chlorination of a saturated carbon | -31.4 | -30.6 | 22.5
CC(=O)OCOCCO -> C=COCOC(C)=O + water (O): loss of water | 8.0 | -3.5 | 2.6
CC(=O)OCOCCO -> CC(=O)OCOCC=O + hydrogen ([H][H]): loss of hydrogen from the alcohol | 20.5 | 12.0 | -8.8
CC(=O)OCOCCO + water (O) -> acetic acid (CC(=O)O) + OCCOCO: hydrolysis of the C(=O)-O bond | 1.0 | -0.4 | 0.3
CC(=O)OCOCCO + methane (C) -> ethane (CC) + O=COCOCCO: exchange of groups with methane | 11.2 | 10.1 | -7.4
CC(=O)OCOCCO + methane (C) -> CCOCOC(C)=O + methanol (CO): exchange of groups with methane | 6.8 | 3.9 | -2.8
CC(=O)OCOCCO + chlorine (ClCl) -> CC(=O)OCOC(Cl)CO + hydrogen chloride (Cl): chlorination of a saturated carbon | -31.8 | -31.8 | 23.3